**Bonds broken and formed, computed (gas phase, 298.15 K, bond dissociation enthalpies in kJ/mol, machine-learned potential, ±2 kJ/mol)**

CC1CCCC(C)C1 + hydrogen chloride, Cl → CC1CCCC(C)(Cl)C1 + hydrogen, [H][H]
Broken: C-H in CC1CCCC(C)C1 407, Cl-H in hydrogen chloride, Cl 431
Formed: C-Cl in CC1CCCC(C)(Cl)C1 361, H-H in hydrogen, [H][H] 435
ΔH = 838 - 796 = 42 kJ/mol

N#CCCCCC#N + hydrogen bromide, Br → N#CCCC(Br)CC#N + hydrogen, [H][H]
Broken: C-H in N#CCCCCC#N 421, Br-H in hydrogen bromide, Br 365
Formed: C-Br in N#CCCC(Br)CC#N 293, H-H in hydrogen, [H][H] 435
ΔH = 786 - 728 = 58 kJ/mol

CSCCCSC + hydrogen peroxide, OO → CSCC(O)CSC + water, O
Broken: C-H in CSCCCSC 404, O-O in hydrogen peroxide, OO 210
Formed: C-O in CSCC(O)CSC 397, H-O in water, O 496
ΔH = 614 - 893 = -279 kJ/mol